**Isomers (calculated, isolated molecules, 298.15 K)**

**C4H12O5P2 (±0.02 eV)**

isomer: enthalpy above the lowest of these (eV)
CP(C)[C@@H](O)COP(=O)(O)O: 0.000
CP(C)[C@@H](CO)OP(=O)(O)O: 0.044

**C10H14N4O3S2 (±0.013 eV)**

C[C@@H]1CNc2nnsc2[C@@](/C=N\OC(=O)O)(CS)C1: 0.082
C[C@@H]1CNc2nnsc2[C@](/C=N/OC(=O)O)(CS)C1: 0.059
C[C@@H]1CNc2nnsc2[C@](/C=N\OC(=O)O)(CS)C1: 0.175
C[C@@H]1CNc2nnsc2[C@@](/C=N/OC(=O)O)(CS)C1: 0.000

**C10H10F4O2S (±0.03 eV)**

CS(=O)(=O)[C@@H](F)Cc1ccc(C(F)(F)F)cc1: 0.000
C[C@@](S)(COc1cc(O)ccc1F)C(F)(F)F: 0.170

**C15H24N3OPSi (±0.013 eV)**

C#C[C@@]1(C(=C)P(C)C)C[C@@H]1[C@H](Cc1nnno1)[Si](C)(C)C: 0.084
C#C[C@@]1(C(=C)P(C)C)C[C@H]1[C@@H](Cc1nnno1)[Si](C)(C)C: 0.000
C#C[C@@]1(C(=C)P(C)C)C[C@H]1[C@H](Cc1nnno1)[Si](C)(C)C: 0.058
C#C[C@@]1(C(=C)P(C)C)C[C@@H]1[C@@H](Cc1nnno1)[Si](C)(C)C: 0.179

**C13H22O3Si (±0.012 eV)**

COc1ccc(C[C@@H](O)[C@H](O)[Si](C)(C)C)cc1: 0.000
COc1ccc(C[C@@H](O)[C@@H](O)[Si](C)(C)C)cc1: 0.001

**C17H16N4S (±0.04 eV)**

Cc1cnc2c(Cc3cnc4c(c3)CCSC4)ccnc2n1: 0.000
C=Cc1c([C@@H](C)c2ccnnc2)nsc1/C=C/c1cc[nH]c1: 2.374
Cc1nncnc1Sc1cccc2ccc3c(c12)CNCC3: 1.300

**C11H21NO (±0.02 eV)**

CCO[C@@H]1CC[C@@H]2CCC[C@@H]2NC1: 0.288
C1CC[C@@H]2COCCCN[C@@H]2CC1: 0.606
C1CCO[C@@H]2CCCCN[C@H]2CC1: 0.514
OC[C@@]12CCCC[C@H]1CCCNC2: 0.000

**C11H8ClNO6 (±0.013 eV)**

COC(=O)c1cc(/C=C\C(=O)O)c(Cl)c([N+](=O)[O-])c1: 0.142
COC(=O)c1cc(/C=C/C(=O)O)c(Cl)c([N+](=O)[O-])c1: 0.000